## Calculated enthalpies of homolysis of CC(=O)OCNCc1ccccc1 (isolated molecules, 298.15 K, ±0.02 eV)

bond	radicals formed	enthalpy of homolysis (eV)
C-N	CC(=O)OC[NH] + benzyl radical, [CH2]c1ccccc1	3.279
C-H	CC(=O)OCN[CH]c1ccccc1 + hydrogen atom, [H]	3.555
C-O	CC([O])=O + [CH2]NCc1ccccc1	3.820
C-N	[CH2]OC(C)=O + [NH]Cc1ccccc1	3.886
C-C	methyl radical, [CH3] + O=[C]OCNCc1ccccc1	4.053
C-C	[CH2]NCOC(C)=O + phenyl radical, [c]1ccccc1	4.193
C-H	CC(=O)O[CH]NCc1ccccc1 + hydrogen atom, [H]	4.291
C-H	[CH2]C(=O)OCNCc1ccccc1 + hydrogen atom, [H]	4.294
N-H	CC(=O)OC[N]Cc1ccccc1 + hydrogen atom, [H]	4.349
C-O	acetyl radical, C[C]=O + [O]CNCc1ccccc1	4.390
C-H	CC(=O)OCNCc1c[c]ccc1 + hydrogen atom, [H]	4.879
C-H	CC(=O)OCNCc1[c]cccc1 + hydrogen atom, [H]	4.886
C-H	CC(=O)OCNCc1cc[c]cc1 + hydrogen atom, [H]	4.896